Computed geometry (gas phase, Å, at the energy minimum)

CO/C(=C/[C@@H](N)c1cc[nH]n1)c1cnn[nH]1, C9H12N6O:

Rotational constants (GHz): 0.929, 0.306, 0.251

28
CO/C(=C/[C@@H](N)c1cc[nH]n1)c1cnn[nH]1 C9H12N6O
H -1.940 2.514 3.053
C -1.724 1.349 1.179
N 1.725 -3.283 -1.939
N -3.855 0.738 1.235
H 1.268 0.747 -0.442
C -2.346 1.884 2.285
H 1.689 2.923 -0.292
O 0.197 2.620 1.115
N -1.345 -0.599 -1.555
H 2.183 2.033 1.169
C 1.555 2.840 0.788
H 3.472 -3.553 -0.764
C -0.358 1.461 0.679
C -0.338 -0.770 -0.494
H -0.869 -1.185 0.370
N -2.706 0.652 0.565
N 0.621 -2.516 -1.939
H 1.828 3.776 1.262
C 0.746 -1.748 -0.862
H 1.858 -3.945 -2.680
H -1.511 -1.498 -1.994
C 1.944 -2.028 -0.168
C 2.546 -3.024 -0.899
C 0.266 0.550 -0.090
H 2.308 -1.571 0.734
N -3.642 1.484 2.289
H -2.616 0.156 -0.327
H -0.957 -0.006 -2.279

Clc1coc(C2CC2)n1, C6H6ClNO:

Rotational constants (GHz): 3.501, 0.790, 0.678

15
Clc1coc(C2CC2)n1 C6H6ClNO
H 0.281 -1.372 -1.751
C 0.954 -1.608 -0.941
C 0.345 -2.031 0.353
C -1.560 1.837 -0.131
H 1.873 -0.449 0.730
O 0.431 1.644 0.746
H 0.879 -2.738 0.968
C 0.941 -0.650 0.226
Cl -3.076 2.410 -0.653
H 1.909 -2.023 -1.221
H -0.514 3.511 0.924
N -1.150 0.542 -0.369
C 0.028 0.489 0.170
H -0.732 -2.076 0.403
C -0.610 2.514 0.545